Bonds broken and formed (computed, isolated molecules, 298.15 K, bond dissociation enthalpies in kcal/mol, ±0.5 kcal/mol)

NCc1nc(C(N)=O)co1 + methane, C -> acetamide, CC(N)=O + NCc1ncco1; broken C-C in NCc1nc(C(N)=O)co1 110.1, C-H in methane, C 104.7; formed C-C in acetamide, CC(N)=O 87.7, C-H in NCc1ncco1 119.0; ΔH 214.8 - 206.7 = 8.1 kcal/mol